## Bond dissociation enthalpy by substituent, computed (isolated molecules, 298.15 K, from a machine-learned potential, ±2 kJ/mol)

substituent,molecule,product,bond dissociation enthalpy (kJ/mol)
benzyl,CS(=O)(=O)CCCCc1ccccc1,CS(=O)(=O)C[CH]CCc1ccccc1 + [H],398.7
acetyl,CC(=O)CCCS(C)(=O)=O,CC(=O)C[CH]CS(C)(=O)=O + [H],406.0
nitro,CS(=O)(=O)CCC[N+](=O)[O-],CS(=O)(=O)C[CH]C[N+](=O)[O-] + [H],407.5
peroxycarboxy,CS(=O)(=O)CCCC(=O)OO,CS(=O)(=O)C[CH]CC(=O)OO + [H],408.8
fluoro,CS(=O)(=O)CCCF,CS(=O)(=O)C[CH]CF + [H],413.9

substituent,molecule,product,bond dissociation enthalpy (kJ/mol)
dimethylamino,CC(=O)c1cccc(NCN(C)C)c1,CC(=O)c1[c]ccc(NCN(C)C)c1 + [H],472.2
ethynyl,C#CCNc1cccc(C(C)=O)c1,C#CCNc1cc[c]c(C(C)=O)c1 + [H],472.3
isopropyl,CC(=O)c1cccc(NCC(C)C)c1,CC(=O)c1[c]ccc(NCC(C)C)c1 + [H],472.7
carboxy,CC(=O)c1cccc(NCC(=O)O)c1,CC(=O)c1[c]ccc(NCC(=O)O)c1 + [H],472.8
hydroxy,CC(=O)c1cccc(NCO)c1,CC(=O)c1[c]ccc(NCO)c1 + [H],472.8